# Calculated effects of one substituent (isolated molecules, 298.15 K, machine-learned potential, ±0.5 kcal/mol)

## Bond dissociation enthalpy

substituent,molecule,product,bond dissociation enthalpy (kcal/mol)
cyano,Cc1ccc(CC(O)C#N)cc1,Cc1ccc(C[CH]C#N)cc1 + [OH],86.6
trimethylsilyl,Cc1ccc(CC(O)[Si](C)(C)C)cc1,Cc1ccc(C[CH][Si](C)(C)C)cc1 + [OH],90.0
amino,Cc1ccc(CC(N)O)cc1,Cc1ccc(C[CH]N)cc1 + [OH],95.0
H,Cc1ccc(CCO)cc1,[CH2]Cc1ccc(C)cc1 + [OH],95.8
ethyl,CCC(O)Cc1ccc(C)cc1,CC[CH]Cc1ccc(C)cc1 + [OH],97.6
methoxy,COC(O)Cc1ccc(C)cc1,CO[CH]Cc1ccc(C)cc1 + [OH],100.4
acetoxy,CC(=O)OC(O)Cc1ccc(C)cc1,CC(=O)O[CH]Cc1ccc(C)cc1 + [OH],103.1

## Deprotonation enthalpy

substituent,molecule,product,deprotonation enthalpy (kcal/mol)
nitro,CC(=O)NCC(=O)OC[N+](=O)[O-],CC(=O)NCC(=O)O[CH-][N+](=O)[O-],346.1
formyl,CC(=O)NCC(=O)OCC=O,CC(=O)NCC(=O)O[CH-]C=O,350.8
acetyl,CC(=O)COC(=O)CNC(C)=O,CC(=O)[CH-]OC(=O)CNC(C)=O,354.2
cyano,CC(=O)NCC(=O)OCC#N,CC(=O)NCC(=O)O[CH-]C#N,357.2
carboxy,CC(=O)NCC(=O)OCC(=O)O,CC(=O)NCC(=O)O[CH-]C(=O)O,357.4
methylsulfonyl,CC(=O)NCC(=O)OCS(C)(=O)=O,CC(=O)NCC(=O)O[CH-]S(C)(=O)=O,359.1
methoxycarbonyl,COC(=O)COC(=O)CNC(C)=O,COC(=O)[CH-]OC(=O)CNC(C)=O,362.2
carbamoyl,CC(=O)NCC(=O)OCC(N)=O,CC(=O)NCC(=O)O[CH-]C(N)=O,366.0

## Hydrolysis of the C(=O)-N bond with O

substituent,molecule,product,reaction enthalpy (kcal/mol)
fluoro,CCOC(=O)NCF,CCOC(=O)O + NCF,4.2
chloro,CCOC(=O)NCCl,CCOC(=O)O + NCCl,4.5
bromo,CCOC(=O)NCBr,CCOC(=O)O + NCBr,4.6
cyano,CCOC(=O)NCC#N,CCOC(=O)O + N#CCN,5.5
trifluoromethyl,CCOC(=O)NCC(F)(F)F,CCOC(=O)O + NCC(F)(F)F,5.9
ethynyl,C#CCNC(=O)OCC,C#CCN + CCOC(=O)O,6.5
nitro,CCOC(=O)NC[N+](=O)[O-],CCOC(=O)O + NC[N+](=O)[O-],6.8
methoxy,CCOC(=O)NCOC,CCOC(=O)O + COCN,7.1
carboxy,CCOC(=O)NCC(=O)O,CCOC(=O)O + NCC(=O)O,7.3
acetoxy,CCOC(=O)NCOC(C)=O,CC(=O)OCN + CCOC(=O)O,7.5
methylsulfonyl,CCOC(=O)NCS(C)(=O)=O,CCOC(=O)O + CS(=O)(=O)CN,7.5
methoxycarbonyl,CCOC(=O)NCC(=O)OC,CCOC(=O)O + COC(=O)CN,7.6
mercapto,CCOC(=O)NCS,CCOC(=O)O + NCS,7.7
hydroxymethyl,CCOC(=O)NCCO,CCOC(=O)O + NCCO,8.0
methylthio,CCOC(=O)NCSC,CCOC(=O)O + CSCN,8.0
formyl,CCOC(=O)NCC=O,CCOC(=O)O + NCC=O,8.1
vinyl,C=CCNC(=O)OCC,C=CCN + CCOC(=O)O,8.1
hydroxy,CCOC(=O)NCO,CCOC(=O)O + NCO,8.4
dimethylamino,CCOC(=O)NCN(C)C,CCOC(=O)O + CN(C)CN,8.5
H,CCOC(=O)NC,CCOC(=O)O + CN,8.5
acetyl,CCOC(=O)NCC(C)=O,CC(=O)CN + CCOC(=O)O,8.6
cyclopropyl,CCOC(=O)NCC1CC1,CCOC(=O)O + NCC1CC1,8.6
phenyl,CCOC(=O)NCc1ccccc1,CCOC(=O)O + NCc1ccccc1,8.7
methyl,CCNC(=O)OCC,CCN + CCOC(=O)O,8.8
amino,CCOC(=O)NCN,CCOC(=O)O + NCN,8.9
ethyl,CCCNC(=O)OCC,CCCN + CCOC(=O)O,9.0
aminomethyl,CCOC(=O)NCCN,CCOC(=O)O + NCCN,9.1
benzyl,CCOC(=O)NCCc1ccccc1,CCOC(=O)O + NCCc1ccccc1,9.2
isopropyl,CCOC(=O)NCC(C)C,CC(C)CN + CCOC(=O)O,9.3
tert-butyl,CCOC(=O)NCC(C)(C)C,CC(C)(C)CN + CCOC(=O)O,9.6